Conformers, computed (isolated molecules, atoms numbered as in the SMILES, hydrogens last, ±0.4 kJ/mol)

N#CCC[C@@H](CO)CC=O

conformer: shape | ΔE (kJ/mol)
1: C2-C3-C4-C5 52°; C3-C4-C5-C6 51°; C4-C5-C6-O7 56°; C5-C6-O7-H18 177°; C4-C5-C8-C9 69° | 0.00
2: C2-C3-C4-C5 -61°; C3-C4-C5-C6 -46°; C4-C5-C6-O7 -51°; C5-C6-O7-H18 -75°; C4-C5-C8-C9 157° | 2.45
3: C2-C3-C4-C5 -179°; C3-C4-C5-C6 -68°; C4-C5-C6-O7 72°; C5-C6-O7-H18 171°; C4-C5-C8-C9 162° | 3.01
4: C2-C3-C4-C5 -177°; C3-C4-C5-C6 90°; C4-C5-C6-O7 -58°; C5-C6-O7-H18 177°; C4-C5-C8-C9 72° | 3.96
5: C2-C3-C4-C5 66°; C3-C4-C5-C6 152°; C4-C5-C6-O7 -61°; C5-C6-O7-H18 -172°; C4-C5-C8-C9 163° | 4.64

N#CCCCCC=O

1: C2-C3-C4-C5 -62°; C3-C4-C5-C6 -179°; C4-C5-C6-C7 71°; C5-C6-C7-O8 4° | 0.00
2: C2-C3-C4-C5 -77°; C3-C4-C5-C6 60°; C4-C5-C6-C7 -86°; C5-C6-C7-O8 -9° | 2.76
3: C2-C3-C4-C5 -180°; C3-C4-C5-C6 180°; C4-C5-C6-C7 -180°; C5-C6-C7-O8 -1° | 3.63
4: C2-C3-C4-C5 -53°; C3-C4-C5-C6 -54°; C4-C5-C6-C7 -58°; C5-C6-C7-O8 106° | 3.93
5: C2-C3-C4-C5 65°; C3-C4-C5-C6 -178°; C4-C5-C6-C7 -175°; C5-C6-C7-O8 2° | 4.14

17
N#CCCCCC=O conformer 1, 0.00 kJ/mol
N 2.0600 1.3483 -2.7661
C 2.0749 0.8977 -1.7014
C 2.0533 0.3071 -0.3619
C 0.7486 -0.4438 -0.0907
C -0.4678 0.4700 -0.1525
C -1.7638 -0.2620 0.1511
C -1.9171 -0.6716 1.5898
O -1.1330 -0.3951 2.4656
H 2.1842 1.1082 0.3660
H 2.9102 -0.3591 -0.2719
H 0.8207 -0.8951 0.8977
H 0.6420 -1.2510 -0.8181
H -0.3428 1.2834 0.5646
H -0.5341 0.9193 -1.1443
H -2.6346 0.3565 -0.0868
H -1.8730 -1.1608 -0.4639
H -2.8276 -1.2520 1.8228

17
N#CCCCCC=O conformer 2, 2.76 kJ/mol
N -2.3276 1.0321 -1.1014
C -1.2211 1.2882 -0.8835
C 0.1935 1.5563 -0.6244
C 1.0772 0.3294 -0.8899
C 1.0411 -0.7511 0.1883
C -0.3314 -1.3581 0.4558
C -1.1652 -0.5952 1.4514
O -0.7511 0.3185 2.1252
H 0.2927 1.8874 0.4089
H 0.4926 2.3778 -1.2742
H 0.8022 -0.0993 -1.8555
H 2.1041 0.6830 -0.9834
H 1.7240 -1.5437 -0.1176
H 1.4254 -0.3416 1.1233
H -0.9196 -1.4780 -0.4571
H -0.2305 -2.3646 0.8748
H -2.2064 -0.9411 1.5594

17
N#CCCCCC=O conformer 3, 3.63 kJ/mol
N -3.3482 -0.7139 -2.7310
C -2.4400 -0.9441 -2.0537
C -1.2887 -1.1973 -1.1886
C -0.7471 0.0891 -0.5646
C 0.4531 -0.1934 0.3250
C 1.0082 1.0719 0.9515
C 2.1975 0.8336 1.8383
O 2.6729 -0.2540 2.0561
H -0.5154 -1.6870 -1.7806
H -1.5920 -1.8979 -0.4103
H -1.5403 0.5679 0.0120
H -0.4726 0.7841 -1.3598
H 0.1776 -0.8944 1.1148
H 1.2395 -0.6830 -0.2520
H 1.3099 1.7968 0.1886
H 0.2511 1.5850 1.5537
H 2.6345 1.7365 2.3006

17
N#CCCCCC=O conformer 4, 3.93 kJ/mol
N 0.4898 -0.8287 3.1507
C 0.1910 -0.0229 2.3770
C -0.2014 0.9543 1.3611
C -1.1076 0.3313 0.2939
C -0.5276 -0.9245 -0.3516
C 0.8783 -0.7252 -0.9342
C 0.8641 0.3787 -1.9490
O 1.3178 1.4822 -1.7565
H 0.7020 1.3608 0.9066
H -0.7130 1.7782 1.8560
H -1.2894 1.0978 -0.4609
H -2.0712 0.0864 0.7400
H -1.2057 -1.2587 -1.1391
H -0.4815 -1.7272 0.3847
H 1.5973 -0.4792 -0.1545
H 1.1974 -1.6496 -1.4183
H 0.3598 0.1463 -2.9057

N#Cc1ccc([C@@H](CC=O)CC2CCC2)cc1

1: C5-C6-C7-C8 -64°; C6-C7-C8-C9 -69°; C7-C8-C9-O10 -10°; C6-C7-C11-C12 60°; C7-C11-C12-C13 -79° | 0.00
2: C5-C6-C7-C8 119°; C6-C7-C8-C9 -162°; C7-C8-C9-O10 6°; C6-C7-C11-C12 64°; C7-C11-C12-C13 -76° | 0.71
3: C5-C6-C7-C8 113°; C6-C7-C8-C9 -69°; C7-C8-C9-O10 -10°; C6-C7-C11-C12 59°; C7-C11-C12-C13 73° | 2.74
4: C5-C6-C7-C8 -56°; C6-C7-C8-C9 -57°; C7-C8-C9-O10 130°; C6-C7-C11-C12 61°; C7-C11-C12-C13 65° | 3.30
5: C5-C6-C7-C8 -69°; C6-C7-C8-C9 -69°; C7-C8-C9-O10 -12°; C6-C7-C11-C12 168°; C7-C11-C12-C13 -174° | 4.69

N#Cc1ccc([C@@H](CC=O)CCCl)cc1

1: C5-C6-C7-C8 119°; C6-C7-C8-C9 -68°; C7-C8-C9-O10 -8°; C6-C7-C11-C12 56°; C7-C11-C12-Cl13 62° | 0.00
2: C5-C6-C7-C8 109°; C6-C7-C8-C9 -71°; C7-C8-C9-O10 -9°; C6-C7-C11-C12 58°; C7-C11-C12-Cl13 178° | 3.20
3: C5-C6-C7-C8 125°; C6-C7-C8-C9 -170°; C7-C8-C9-O10 -121°; C6-C7-C11-C12 58°; C7-C11-C12-Cl13 61° | 3.35
4: C5-C6-C7-C8 128°; C6-C7-C8-C9 -58°; C7-C8-C9-O10 130°; C6-C7-C11-C12 57°; C7-C11-C12-Cl13 62° | 3.41
5: C5-C6-C7-C8 122°; C6-C7-C8-C9 -61°; C7-C8-C9-O10 -118°; C6-C7-C11-C12 55°; C7-C11-C12-Cl13 62° | 5.66

N#Cc1ccc([C@@H](CC=O)C[N+](=O)[O-])cc1

1: C5-C6-C7-C8 -47°; C6-C7-C8-C9 -167°; C7-C8-C9-O10 3°; C6-C7-C11-N12 -59°; C7-C11-N12-O13 108° | 0.00
2: C5-C6-C7-C8 124°; C6-C7-C8-C9 -168°; C7-C8-C9-O10 0°; C6-C7-C11-N12 56°; C7-C11-N12-O13 46° | 2.10
3: C5-C6-C7-C8 -55°; C6-C7-C8-C9 -71°; C7-C8-C9-O10 -8°; C6-C7-C11-N12 -62°; C7-C11-N12-O13 -67° | 4.49
4: C5-C6-C7-C8 95°; C6-C7-C8-C9 70°; C7-C8-C9-O10 3°; C6-C7-C11-N12 174°; C7-C11-N12-O13 -72° | 4.85
5: C5-C6-C7-C8 126°; C6-C7-C8-C9 -153°; C7-C8-C9-O10 16°; C6-C7-C11-N12 179°; C7-C11-N12-O13 84° | 7.80

N#Cc1ccc([C@@H](C[SiH3])CC=O)cc1

1: C5-C6-C7-C8 116°; C6-C7-C8-Si9 -58°; C6-C7-C10-C11 164°; C7-C10-C11-O12 -6° | 0.00
2: C5-C6-C7-C8 131°; C6-C7-C8-Si9 -161°; C6-C7-C10-C11 72°; C7-C10-C11-O12 11° | 2.48
3: C5-C6-C7-C8 115°; C6-C7-C8-Si9 -57°; C6-C7-C10-C11 171°; C7-C10-C11-O12 122° | 4.56
4: C5-C6-C7-C8 81°; C6-C7-C8-Si9 54°; C6-C7-C10-C11 162°; C7-C10-C11-O12 -3° | 4.61
5: C5-C6-C7-C8 -67°; C6-C7-C8-Si9 -56°; C6-C7-C10-C11 58°; C7-C10-C11-O12 -129° | 5.07